**Enthalpies of isomers (calculated, gas phase, 298.15 K)**

C10H14O3 (±0.2 kcal/mol)

isomer	enthalpy above the lowest of these (kcal/mol)
C=C[C@H](O/C=C/C1CCC1)C(=O)O	0.0
C=C[C@H](O/C=C\C1CCC1)C(=O)O	1.0

C4H6O3S (±0.18 kcal/mol)

isomer	enthalpy above the lowest of these (kcal/mol)
CS(=O)(=O)/C=C/C=O	0.0
CS(=O)(=O)/C=C\C=O	3.0

C8H9F3O (±0.2 kcal/mol)

isomer	enthalpy above the lowest of these (kcal/mol)
CC(=O)/C(=C/C(F)(F)F)C1CC1	0.0
CC(=O)/C(=C\C(F)(F)F)C1CC1	0.6

C7H11NO4 (±0.2 kcal/mol)

isomer	enthalpy above the lowest of these (kcal/mol)
CC(=O)O/C(O)=C/C(=O)CCN	0.0
CC(=O)O/C(O)=C\C(=O)CCN	8.8

C10H17F2NOS (±0.2 kcal/mol)

isomer	enthalpy above the lowest of these (kcal/mol)
CO[C@H]1CSC[C@H]2C[C@H](C(F)F)CN[C@H]21	0.0
CO[C@H]1CSC[C@@H]2C[C@H](C(F)F)CN[C@@H]21	0.8
CO[C@H]1CSC[C@H]2C[C@H](C(F)F)CN[C@@H]21	1.6
CO[C@H]1CSC[C@@H]2C[C@H](C(F)F)CN[C@H]21	3.0

C2F3N3O (±0.4 kcal/mol)

isomer	enthalpy above the lowest of these (kcal/mol)
FC(F)(F)c1nnno1	0.0
FC(F)(F)c1nnon1	10.1